Conformers of NCC1C=CCC=C1, computed (isolated molecules, atoms numbered as in the SMILES, hydrogens last, ±0.004 eV)

{"conformer": "1", "shape": "H9-N1-C2-C3 57°; N1-C2-C3-C4 -62°", "relative_energy_ev": 0.000}
{"conformer": "2", "shape": "H9-N1-C2-C3 168°; N1-C2-C3-C4 -174°", "relative_energy_ev": 0.059}
{"conformer": "3", "shape": "H9-N1-C2-C3 -64°; N1-C2-C3-C4 62°", "relative_energy_ev": 0.062}
{"conformer": "4", "shape": "H9-N1-C2-C3 -57°; N1-C2-C3-C4 65°", "relative_energy_ev": 0.070}